## Bond strengths, calculated (gas phase, 298.15 K, ±0.02 eV)

### COC(=N)CC(C)=O

bond	radicals formed	bond dissociation enthalpy (eV)
C-H	[CH2]OC(=N)CC(C)=O + hydrogen atom, [H]	4.297
N-H	COC(=[N])CC(C)=O + hydrogen atom, [H]	4.276
C-O	methoxy radical, C[O] + CC(=O)C[C]=N	4.248
C-H	[CH2]C(=O)CC(=N)OC + hydrogen atom, [H]	4.182
C-H	COC(=N)[CH]C(C)=O + hydrogen atom, [H]	3.850
C-C	CO[C]=N + [CH2]C(C)=O	3.802
C-C	COC(=N)C[C]=O + methyl radical, [CH3]	3.693
C-O	methyl radical, [CH3] + CC(=O)CC(=N)[O]	3.405
C-C	[CH2]C(=N)OC + acetyl radical, C[C]=O	3.313

### COC(=N)CC(C)C

bond	radicals formed	bond dissociation enthalpy (eV)
C-H	[CH2]C(C)CC(=N)OC + hydrogen atom, [H]	4.418
C-H	[CH2]OC(=N)CC(C)C + hydrogen atom, [H]	4.295
C-O	methoxy radical, C[O] + CC(C)C[C]=N	4.260
N-H	COC(=[N])CC(C)C + hydrogen atom, [H]	4.250
C-H	COC(=N)C[C](C)C + hydrogen atom, [H]	4.216
C-C	CO[C]=N + [CH2]C(C)C	4.115
C-H	COC(=N)[CH]C(C)C + hydrogen atom, [H]	4.046
C-C	C[CH]CC(=N)OC + methyl radical, [CH3]	3.870
C-C	[CH2]C(=N)OC + isopropyl radical, C[CH]C	3.569
C-O	methyl radical, [CH3] + CC(C)CC(=N)[O]	3.407

### COC(=N)CC1CCC1

bond	radicals formed	bond dissociation enthalpy (eV)
C-H	COC(=N)CC1[CH]CC1 + hydrogen atom, [H]	4.326
C-H	COC(=N)CC1C[CH]C1 + hydrogen atom, [H]	4.311
C-H	[CH2]OC(=N)CC1CCC1 + hydrogen atom, [H]	4.262
C-H	COC(=N)C[C]1CCC1 + hydrogen atom, [H]	4.241
N-H	COC(=[N])CC1CCC1 + hydrogen atom, [H]	4.216
C-O	methoxy radical, C[O] + N=[C]CC1CCC1	4.213
C-H	COC(=N)[CH]C1CCC1 + hydrogen atom, [H]	4.041
C-C	CO[C]=N + [CH2]C1CCC1	4.029
C-C	[CH2]C(=N)OC + [CH]1CCC1	3.635
C-O	methyl radical, [CH3] + N=C([O])CC1CCC1	3.366

### COC(=N)CC1CO1

bond	radicals formed	bond dissociation enthalpy (eV)
C-H	COC(=N)CC1[CH]O1 + hydrogen atom, [H]	4.507
C-H	COC(=N)C[C]1CO1 + hydrogen atom, [H]	4.455
C-H	[CH2]OC(=N)CC1CO1 + hydrogen atom, [H]	4.302
N-H	COC(=[N])CC1CO1 + hydrogen atom, [H]	4.296
C-O	methoxy radical, C[O] + N=[C]CC1CO1	4.273
C-H	COC(=N)[CH]C1CO1 + hydrogen atom, [H]	4.037
C-C	CO[C]=N + [CH2]C1CO1	3.993
C-C	[CH2]C(=N)OC + [CH]1CO1	3.904
C-O	methyl radical, [CH3] + N=C([O])CC1CO1	3.433

### COC(=N)CCC#N

bond	radicals formed	bond dissociation enthalpy (eV)
C-C	[CH2]CC(=N)OC + [C]#N	5.195
C-H	[CH2]OC(=N)CCC#N + hydrogen atom, [H]	4.318
N-H	COC(=[N])CCC#N + hydrogen atom, [H]	4.279
C-O	methoxy radical, C[O] + N#CCC[C]=N	4.213
C-C	CO[C]=N + [CH2]CC#N	4.097
C-H	COC(=N)[CH]CC#N + hydrogen atom, [H]	4.054
C-H	COC(=N)C[CH]C#N + hydrogen atom, [H]	4.048
C-O	methyl radical, [CH3] + N#CCCC(=N)[O]	3.467
C-C	[CH2]C(=N)OC + [CH2]C#N	3.305

### COC(=N)CCO

bond	radicals formed	bond dissociation enthalpy (eV)
O-H	COC(=N)CC[O] + hydrogen atom, [H]	4.642
C-H	[CH2]OC(=N)CCO + hydrogen atom, [H]	4.296
N-H	COC(=[N])CCO + hydrogen atom, [H]	4.262
C-O	methoxy radical, C[O] + N=[C]CCO	4.212
C-H	COC(=N)C[CH]O + hydrogen atom, [H]	4.183
C-C	CO[C]=N + [CH2]CO	4.164
C-O	[CH2]CC(=N)OC + hydroxyl radical, [OH]	4.141
C-H	COC(=N)[CH]CO + hydrogen atom, [H]	4.111
C-C	[CH2]C(=N)OC + [CH2]O	3.558
C-O	methyl radical, [CH3] + N=C([O])CCO	3.412

### COC(=N)CF

bond	radicals formed	bond dissociation enthalpy (eV)
C-F	[CH2]C(=N)OC + fluorine atom, [F]	4.567
N-H	COC(=[N])CF + hydrogen atom, [H]	4.423
C-O	methoxy radical, C[O] + N=[C]CF	4.340
C-H	[CH2]OC(=N)CF + hydrogen atom, [H]	4.317
C-C	CO[C]=N + [CH2]F	4.125
C-H	COC(=N)[CH]F + hydrogen atom, [H]	4.076
C-O	methyl radical, [CH3] + N=C([O])CF	3.546

### COC(=N)CN

bond	radicals formed	bond dissociation enthalpy (eV)
N-H	COC(=N)C[NH] + hydrogen atom, [H]	4.337
N-H	COC(=[N])CN + hydrogen atom, [H]	4.300
C-H	[CH2]OC(=N)CN + hydrogen atom, [H]	4.295
C-O	methoxy radical, C[O] + N=[C]CN	4.275
C-C	CO[C]=N + [CH2]N	3.823
C-H	COC(=N)[CH]N + hydrogen atom, [H]	3.706
C-N	[CH2]C(=N)OC + amino radical, [NH2]	3.496
C-O	methyl radical, [CH3] + N=C([O])CN	3.418